**Enthalpies of homolysis of O=[N+]([O-])CSCCl (computed, isolated molecules, 298.15 K, machine-learned potential, ±0.019 eV)**

bond: radicals formed; enthalpy of homolysis (eV)
C-H: O=[N+]([O-])CS[CH]Cl + [H]; 4.106
C-H: O=[N+]([O-])[CH]SCCl + [H]; 4.030
C-Cl: [CH2]SC[N+](=O)[O-] + [Cl]; 3.352
C-S: [CH2][N+](=O)[O-] + [S]CCl; 3.176
C-S: O=[N+]([O-])C[S] + [CH2]Cl; 3.165
C-N: O=[N+][O-] + [CH2]SCCl; 2.283